**Proton affinities (calculated, isolated molecules, 298.15 K, ±0.5 kcal/mol)**

N#CCOC(=N)CBr:

ion formed: atom, proton affinity (kcal/mol)
N#CCOC(=[NH2+])CBr: N, 208.7
N=C(CBr)OCC#[NH+]: N, 183.6
N#CC[OH+]C(=N)CBr: O, 168.0

N#CCOC(=N)CC(=O)O:

N#CCOC(=[NH2+])CC(=O)O: N, 215.2

N#CCOC(=N)CC1CO1:

N#CCOC(=[NH2+])CC1CO1: N, 217.5
N=C(CC1CO1)OCC#[NH+]: N, 187.0